Calculated positions (Å) and forces (eV/Å, ±0.009), distorted molecules. Atoms in the order of the SMILES, hydrogens last

## CS(=O)(=O)/C=C\[C@@H]1C[C@@H]1[SiH3]

Energy above the relaxed shape: 3.097 eV

atom  x (Å)   y (Å)   z (Å)   Fx (eV/Å)  Fy (eV/Å)  Fz (eV/Å)
C1    1.522   0.853   2.105   2.557      -8.108     -2.802
S2    2.493   0.987   0.518   -7.202     8.680      2.244
O3    2.926   -0.257  0.219   3.351      -5.643     -1.633
O4    3.169   2.267   0.661   0.904      -1.677     -0.501
C5    1.021   1.485   -0.631  3.714      1.223      1.572
C6    0.186   0.649   -1.138  -0.763     -4.637     1.432
C7    0.141   -0.905  -0.741  -5.976     5.478      -3.422
C8    -0.735  -1.630  -1.686  3.372      -5.764     4.973
C9    -1.324  -1.439  -0.302  2.142      -0.459     2.459
Si10  -2.754  -0.210  0.091   0.984      -2.886     -0.372
H11   0.714   -0.027  1.891   1.948      2.064      0.620
H12   1.076   1.666   2.374   -2.299     4.998      1.495
H13   2.321   0.456   2.793   -1.082     0.535      -0.302
H14   1.034   2.541   -0.849  0.107      0.120      0.082
H15   -0.617  0.994   -1.722  -0.878     0.297      -0.821
H16   0.968   -1.272  -0.386  4.075      -2.246     1.945
H17   -0.404  -2.666  -1.957  -0.514     1.043      0.213
H18   -1.242  -1.184  -2.351  -3.109     3.465      -5.056
H19   -1.078  -2.262  0.534   -0.979     1.611      -2.156
H20   -2.945  0.538   -1.099  -0.305     0.863      -0.787
H21   -2.542  0.526   1.281   0.310      0.877      0.875
H22   -3.870  -1.130  0.351   -0.358     0.168      -0.060

Bond to hydrogen, length, relaxed length, force on H away from its neighbour:
C1–H11 1.214 1.088 -2.903
C1–H12 0.966 1.087 5.687
C1–H13 1.127 1.088 -1.140
C5–H14 1.078 1.080 0.102
C6–H15 1.051 1.086 1.224
C7–H16 0.972 1.080 5.026
C8–H17 1.121 1.078 -1.167
C8–H18 0.948 1.082 6.842
C9–H19 1.199 1.085 -2.811
Si10–H20 1.418 1.477 1.156
Si10–H21 1.415 1.478 1.238
Si10–H22 1.470 1.474 0.156

## COC/C=C(\O)CC(C)C

Energy above the relaxed shape: 11.636 eV

atom  x (Å)   y (Å)   z (Å)   Fx (eV/Å)  Fy (eV/Å)  Fz (eV/Å)
C1    1.922   -2.448  0.558   -4.760     -8.395     -1.351
O2    1.026   -2.644  -0.716  29.933     3.365      0.148
C3    -0.042  -2.820  -0.722  -27.036    -6.970     5.829
C4    -0.873  -1.695  -0.289  -1.529     4.881      0.118
C5    -0.391  -0.537  -0.726  2.065      3.850      -4.651
O6    0.684   -0.398  -1.719  -5.400     6.410      0.612
C7    -0.790  0.929   -0.828  -9.019     -2.566     2.724
C8    -0.129  1.904   -0.027  0.950      5.587      -7.322
C9    0.332   1.702   1.212   4.015      -4.110     7.445
C10   -0.762  3.314   -0.048  -4.685     -2.442     3.027
H11   2.890   -2.786  0.460   1.969      0.500      -0.947
H12   1.430   -3.431  1.301   1.213      2.319      -2.074
H13   1.487   -1.746  1.061   -1.283     5.139      2.570
H14   -0.549  -3.393  -1.444  -0.099     -0.457     -2.240
H15   -0.494  -3.591  0.170   1.191      0.189      -0.808
H16   -1.723  -1.351  0.348   0.309      -1.902     -0.192
H17   1.135   -1.104  -1.644  5.483      -7.859     0.213
H18   -1.336  1.396   -1.793  1.915      -1.709     1.884
H19   -1.954  0.704   -0.061  2.181      0.982      -1.775
H20   0.701   2.079   -0.705  1.134      0.394      -0.188
H21   0.864   2.572   1.783   -0.762     -1.703     -1.428
H22   1.028   0.624   1.244   -1.702     3.112      0.265
H23   -0.574  1.476   1.754   -0.181     -0.348     1.246
H24   -1.778  3.323   0.765   2.739      -0.228     -1.961
H25   -0.151  4.036   0.344   1.747      1.660      0.781
H26   -1.244  3.648   -0.906  -0.388     0.298      -1.927

Bond to hydrogen, length, relaxed length, force on H away from its neighbour:
C1–H11 1.030 1.086 1.777
C1–H12 1.327 1.093 -3.329
C1–H13 0.967 1.092 5.645
C3–H14 1.052 1.091 1.834
C3–H15 1.263 1.094 -1.113
C4–H16 1.117 1.081 -0.931
O6–H17 0.841 0.970 9.556
C7–H18 1.203 1.094 -3.044
C7–H19 1.412 1.092 -2.919
C8–H20 1.086 1.091 1.048
C9–H21 1.169 1.091 -2.312
C9–H22 1.284 1.089 -3.530
C9–H23 1.080 1.092 0.850
C10–H24 1.301 1.093 -3.365
C10–H25 1.024 1.090 2.512
C10–H26 1.039 1.090 1.867

## CO/C=C/C=N/C1CC1

Energy above the relaxed shape: 1.005 eV

atom  x (Å)   y (Å)   z (Å)   Fx (eV/Å)  Fy (eV/Å)  Fz (eV/Å)
C1    3.158   2.018   -1.536  1.561      -1.890     -1.901
O2    3.317   0.559   -1.591  0.486      0.989      0.144
C3    2.325   -0.156  -1.036  -0.466     2.221      -0.855
C4    1.165   0.373   -0.637  -1.544     -1.030     1.576
C5    0.112   -0.534  -0.050  6.442      -1.202     -3.060
N6    -0.894  -0.100  0.454   -4.008     1.144      1.559
C7    -1.775  -1.085  0.900   -4.204     1.247      1.959
C8    -3.314  -0.783  0.762   0.495      0.195      0.762
C9    -2.691  -0.634  2.150   -0.416     -6.007     -1.994
H10   4.119   2.377   -1.966  -0.865     -0.037     0.423
H11   2.322   2.300   -2.156  -0.274     0.210      -0.149
H12   3.030   2.303   -0.540  -0.180     0.634      1.514
H13   2.517   -1.177  -1.119  0.176      -1.529     0.146
H14   0.936   1.430   -0.527  0.251      -0.235     -0.306
H15   0.401   -1.626  -0.113  -0.542     0.733      0.083
H16   -1.582  -2.131  0.800   0.638      -0.465     0.062
H17   -3.620  0.151   0.315   0.314      0.063      -0.271
H18   -4.062  -1.584  0.571   1.030      0.424      0.298
H19   -2.498  0.266   2.556   0.556      2.869      1.085
H20   -2.943  -1.500  2.867   0.552      1.665      -1.074

Bond to hydrogen, length, relaxed length, force on H away from its neighbour:
C1–H10 1.112 1.084 -0.923
C1–H11 1.078 1.089 0.353
C1–H12 1.044 1.091 1.640
C3–H13 1.042 1.081 1.519
C4–H14 1.087 1.080 -0.312
C5–H15 1.131 1.096 -0.851
C7–H16 1.068 1.087 0.565
C8–H17 1.080 1.078 0.078
C8–H18 1.112 1.080 -1.049
C9–H19 1.006 1.078 3.111
C9–H20 1.152 1.079 -2.041

## CS(=O)(=O)CN=[N+]=[N-]

Energy above the relaxed shape: 2.572 eV

atom  x (Å)   y (Å)   z (Å)   Fx (eV/Å)  Fy (eV/Å)  Fz (eV/Å)
C1    1.057   -1.300  -0.180  10.433     6.237      3.065
S2    0.758   0.424   0.492   -4.333     -5.234     4.840
O3    1.901   1.155   0.414   4.981      3.145      -0.748
O4    0.107   0.269   1.826   1.100      0.140      -2.733
C5    -0.425  1.054   -0.548  1.275      -2.451     -4.521
N6    -1.516  0.122   -0.592  6.020      -0.857     -6.785
N7    -2.263  0.277   0.240   -8.762     0.719      8.198
N8    -3.118  0.328   1.000   0.840      0.085      -0.500
H9    1.720   -1.167  -1.059  -1.061     -0.517     0.240
H10   1.879   -1.613  0.757   -2.434     0.616      -2.634
H11   0.281   -1.804  -0.113  -7.018     -4.877     -0.046
H12   0.067   0.820   -1.568  -0.595     1.320      1.274
H13   -0.635  2.061   -0.392  -0.445     1.674      0.349

Bond to hydrogen, length, relaxed length, force on H away from its neighbour:
C1–H9 1.109 1.086 -0.887
C1–H10 1.285 1.087 -3.627
C1–H11 0.928 1.086 8.516
C5–H12 1.156 1.086 -1.644
C5–H13 1.040 1.091 1.762